## Molecules in contact, calculated (isolated molecules, best geometry found, against the relaxed molecules far apart, ±0.004 eV)

| pair | energy gained on contact (eV) | closest contact |
| --- | --- | --- |
| C=C(C)C(=C)C with Cc1ccccc1 | 0.181 | H···H 2.59 Å |